Reaction enthalpies from bond strengths, computed (isolated molecules, 298.15 K, bond dissociation enthalpies in kJ/mol, ±2 kJ/mol)

COC(C)CCC=O + hydrogen chloride, Cl -> COC(C)CCCl + formaldehyde, C=O; broken C-C in COC(C)CCC=O 354.3, Cl-H in hydrogen chloride, Cl 431.1; formed C-Cl in COC(C)CCCl 359.5, C-H in formaldehyde, C=O 368.5; ΔH 785.4 - 728.0 = 57.4 kJ/mol

COC(C)CCCl + chloromethane, CCl -> ethane, CC + COC(Cl)CCCl; broken C-C in COC(C)CCCl 362.7, C-Cl in chloromethane, CCl 349.7; formed C-C in ethane, CC 376.5, C-Cl in COC(Cl)CCCl 354.5; ΔH 712.4 - 731.0 = -18.6 kJ/mol

COC(C)CCN(C)C + hydrogen bromide, Br -> CC(Br)CCN(C)C + methanol, CO; broken C-O in COC(C)CCN(C)C 362.6, Br-H in hydrogen bromide, Br 364.7; formed C-Br in CC(Br)CCN(C)C 302.4, O-H in methanol, CO 438.1; ΔH 727.3 - 740.5 = -13.2 kJ/mol

COC(C)CCNC(C)=O + chlorine, ClCl -> hydrogen chloride, Cl + COC(C)(Cl)CCNC(C)=O; broken H-C in COC(C)CCNC(C)=O 399.8, Cl-Cl in chlorine, ClCl 242.0; formed H-Cl in hydrogen chloride, Cl 431.1, C-Cl in COC(C)(Cl)CCNC(C)=O 355.2; ΔH 641.8 - 786.3 = -144.5 kJ/mol

COC(C)CCS(C)(=O)=O + water, O -> methanol, CO + CC(O)CCS(C)(=O)=O; broken C-O in COC(C)CCS(C)(=O)=O 351.8, O-H in water, O 496.4; formed C-O in methanol, CO 384.1, O-H in CC(O)CCS(C)(=O)=O 447.6; ΔH 848.2 - 831.7 = 16.5 kJ/mol